## Computed conformers (isolated molecules, atoms numbered as in the SMILES, hydrogens last, from a machine-learned potential, ±0.1 kcal/mol)

### O=C1C[C@@H](Cc2ccccc2)CCN1S

conformer,shape,relative energy (kcal/mol)
1,C3-C4-C5-C6 -174°; C4-C5-C6-C7 74°; C13-N14-S15-H30 -164°,0.00
2,C3-C4-C5-C6 -62°; C4-C5-C6-C7 -77°; C13-N14-S15-H30 -95°,0.12
3,C3-C4-C5-C6 -179°; C4-C5-C6-C7 65°; C13-N14-S15-H30 166°,0.52
4,C3-C4-C5-C6 -66°; C4-C5-C6-C7 -80°; C13-N14-S15-H30 163°,0.58
5,C3-C4-C5-C6 63°; C4-C5-C6-C7 -91°; C13-N14-S15-H30 -164°,0.71

### O=C1C[C@@H](Cl)CCN1

conformer,shape,relative energy (kcal/mol)
1,differs in other angles,0.00
2,differs in other angles,0.19
3,differs in other angles,3.59
4,differs in other angles,4.56

### O=C1C[C@@H](Cl)CCN1CO

conformer,shape,relative energy (kcal/mol)
1,C7-N8-C9-O10 88°; N8-C9-O10-H20 70°; hydrogen bond O10-H···O1 2.30 Å,0.00
2,C7-N8-C9-O10 -89°; N8-C9-O10-H20 -71°; hydrogen bond O10-H···O1 2.28 Å,0.01
3,C7-N8-C9-O10 -110°; N8-C9-O10-H20 -68°; hydrogen bond O10-H···O1 2.23 Å,0.30
4,C7-N8-C9-O10 104°; N8-C9-O10-H20 69°; hydrogen bond O10-H···O1 2.26 Å,0.62

### O=C1C[C@@H](F)CCN1Br

conformer,shape,relative energy (kcal/mol)
1,differs in other angles,0.00
2,differs in other angles,0.76
3,differs in other angles,3.67

### O=C1C[C@@H](F)CCN1C(F)(F)F

conformer,shape,relative energy (kcal/mol)
1,C7-N8-C9-F10 -31°,0.00
2,C7-N8-C9-F10 31°,0.73
3,C7-N8-C9-F10 33°,2.60

### O=C1C[C@@H](O)CCN1Br

conformer,shape,relative energy (kcal/mol)
1,C3-C4-O5-H13 -56°,0.00
2,C3-C4-O5-H13 -178°,0.77
3,C3-C4-O5-H13 -60°,0.83